Electron affinities of radicals, computed (gas phase, 298.15 K, ±2 kJ/mol)

radical: anion, electron affinity (kJ/mol)
- O=S(=O)([CH]S)NCS: O=S(=O)([CH-]S)NCS, 234
- O=S(=O)(C[S])NCS: O=S(=O)(C[S-])NCS, 304
- O=S(=O)(CS)[N]CS: O=S(=O)(CS)[N-]CS, 334
- O=S(=O)(CS)NC[S]: O=S(=O)(CS)NC[S-], 313
- O=S(=O)([N]CO)c1cccc(Cl)c1: O=S(=O)([N-]CO)c1cccc(Cl)c1, 355
- [CH2]S(=O)(=O)c1ncccc1N: [CH2-]S(=O)(=O)c1ncccc1N, 230
- CS(=O)(=O)c1ncccc1[NH]: CS(=O)(=O)c1ncccc1[NH-], 250
- [CH2]C(=O)OC1CCNC1: [CH2-]C(=O)OC1CCNC1, 183
- CC(=O)OC1CC[N]C1: CC(=O)OC1CC[N-]C1, 87
- C[N]c1cc(N)on1: C[N-]c1cc(N)on1, 171
- CNc1cc([NH])on1: CNc1cc([NH-])on1, 192
- N#C[N]C(C(=O)O)c1ccc(C#N)cc1: N#C[N-]C(C(=O)O)c1ccc(C#N)cc1, 383
- N#CN[C](C(=O)O)c1ccc(C#N)cc1: N#CN[C-](C(=O)O)c1ccc(C#N)cc1, 280
- N#CNC(C([O])=O)c1ccc(C#N)cc1: N#CNC(C(=O)[O-])c1ccc(C#N)cc1, 477